# Deprotonation enthalpies (calculated, isolated molecules, 298.15 K, from a machine-learned potential, ±2 kJ/mol)

## COCNC(=O)C(N)N

ion formed: atom; deprotonation enthalpy (kJ/mol)
- COC[N-]C(=O)C(N)N: N; 1479
- COCNC(=O)C([NH-])N: N; 1562
- COCNC(=O)[C-](N)N: C; 1563

## CC(C)(C)C(O)C(=O)OCBr

- CC(C)(C)[C-](O)C(=O)OCBr: C; 1495
- CC(C)(C)C([O-])C(=O)OCBr: O; 1504